# Reaction enthalpies from bond strengths (computed, gas phase, 298.15 K, bond dissociation enthalpies in kJ/mol, ±2 kJ/mol)

O=[N+]([O-])C(O)S + Cl → OC(S)Cl + O=[NH+][O-]; broken C-N in O=[N+]([O-])C(O)S 224.7, Cl-H in Cl 431.1; formed C-Cl in OC(S)Cl 325.9, N-H in O=[NH+][O-] 294.5; ΔH 655.8 - 620.4 = 35.4 kJ/mol

CC(=O)ONCC(F)F + BrBr → CC(=O)ONCBr + FC(F)Br; broken C-C in CC(=O)ONCC(F)F 375.6, Br-Br in BrBr 192.5; formed C-Br in CC(=O)ONCBr 287.5, C-Br in FC(F)Br 292.7; ΔH 568.1 - 580.2 = -12.1 kJ/mol